**Calculated isomers of C13H20F3N3O4 (gas phase, 298.15 K, ±1.4 kJ/mol)**

isomer                                                   ΔH relative to the lowest isomer listed (kJ/mol)
COC(=O)C1(/N=N/[C@]2(OC)[C@H](N)[C@@H]2OC(F)(F)F)CCCCC1  1.0
COC(=O)C1(/N=N/[C@@]2(OC)[C@H](N)[C@H]2OC(F)(F)F)CCCCC1  0.0